**Calculated bonds broken and formed (gas phase, 298.15 K, bond dissociation enthalpies in kJ/mol, from a machine-learned potential, ±3 kJ/mol)**

COCC(=O)C=CCc1ccccc1 + N -> CON + CC(=O)C=CCc1ccccc1
Broken: O-C in COCC(=O)C=CCc1ccccc1 324, N-H in N 449
Formed: O-N in CON 231, C-H in CC(=O)C=CCc1ccccc1 401
ΔH = 773 - 632 = 141 kJ/mol